# Computed geometry (isolated molecules, Å, at the energy minimum)

## C[S@@](=O)/C(=C/Cl)C1CC1, C6H9ClOS

18
C[S@@](=O)/C(=C/Cl)C1CC1 C6H9ClOS
C -1.27 0.26 -2.05
H 0.02 -2.19 0.54
C 1.56 1.34 -0.08
H -0.15 -0.46 3.11
S 0.40 -0.35 -1.76
C 0.29 -0.70 2.16
H -1.15 0.62 1.12
H -1.57 -0.13 -3.02
H 1.36 -0.84 2.17
Cl 1.95 2.18 1.37
H -1.93 -0.11 -1.27
C -0.29 -0.02 0.94
H -1.24 1.34 -2.06
H 2.16 1.60 -0.95
C 0.60 0.43 -0.15
O 1.28 0.36 -2.71
H -1.51 -1.81 1.46
C -0.51 -1.50 1.18

Rotational constants (GHz): 1.475, 0.925, 0.642

## C[S@@](=O)/C(=C\F)C1CC1, C6H9FOS

18
C[S@@](=O)/C(=C\F)C1CC1 C6H9FOS
H -0.49 1.56 -1.03
H 1.18 1.55 1.82
C 0.59 -0.69 0.16
C -1.14 0.70 -1.17
F 2.90 -0.82 0.42
H -1.43 -1.28 -0.25
O -0.97 -1.25 2.20
C 1.81 -0.81 -0.35
H 0.30 -0.20 -2.60
H 0.06 1.29 3.18
C -0.66 -0.62 -0.63
C -0.64 -0.37 -2.11
S 0.38 -0.69 1.95
H 2.04 -0.90 -1.40
H -0.60 1.44 1.53
H -2.20 0.90 -1.13
H -1.37 -0.90 -2.70
C 0.24 1.09 2.13

Rotational constants (GHz): 1.605, 1.238, 0.874

## C[S@@](=O)/C(=C/c1ccc(Cl)cc1)C1CC1, C12H13ClOS

28
C[S@@](=O)/C(=C/c1ccc(Cl)cc1)C1CC1 C12H13ClOS
S 1.87 -2.32 0.75
H 0.66 2.34 1.69
Cl -3.53 3.16 -3.10
H 3.04 0.38 1.39
C 2.16 0.72 1.92
H -1.47 0.87 0.63
H -2.98 2.54 -0.39
C 0.97 -2.96 2.17
H 2.32 0.94 2.97
C 0.83 0.13 1.52
H -0.04 -3.20 1.85
C -2.38 1.89 -1.01
H 0.97 -2.21 2.97
C -0.76 0.10 -1.25
H 0.35 -1.77 -1.35
C -1.74 1.14 -3.22
C -1.53 0.95 -0.45
H -1.83 1.22 -4.29
C -0.90 0.20 -2.64
H 1.38 1.76 0.12
O 1.66 -3.29 -0.35
C 0.80 -0.91 0.46
H -0.33 -0.47 -3.27
C 0.15 -0.91 -0.71
H 1.50 -3.85 2.50
C -2.47 1.98 -2.39
H 0.11 0.00 2.32
C 1.17 1.55 1.16

Rotational constants (GHz): 1.108, 0.211, 0.190

## C[S@@](=O)/C(=C\c1ccc(Cl)cc1)C1CC1, C12H13ClOS

28
C[S@@](=O)/C(=C\c1ccc(Cl)cc1)C1CC1 C12H13ClOS
C -1.94 -2.33 -1.66
H -2.30 -1.38 -2.04
H -0.39 4.57 0.53
C -2.12 -2.61 -0.20
S 1.29 -1.36 0.82
H -0.08 -3.19 -0.83
H 0.84 -1.83 3.08
O 1.87 -2.69 0.52
C 0.20 -1.59 2.24
H 3.45 2.87 -0.29
C -0.39 2.51 -0.10
H -0.48 -2.41 2.03
H -0.34 -0.66 2.42
H 2.38 0.72 -0.87
H -2.35 -3.62 0.10
H -2.02 -3.15 -2.36
C 1.77 1.55 -0.55
C -0.74 -2.33 -0.76
H -1.47 2.42 -0.05
C 0.20 3.72 0.23
Cl 2.34 5.33 0.58
C -0.03 -1.09 -0.38
C 2.37 2.76 -0.23
H -2.57 -1.83 0.40
C 1.59 3.83 0.17
C 0.38 1.40 -0.47
H -1.14 0.25 -1.51
C -0.30 0.14 -0.83

Rotational constants (GHz): 1.034, 0.223, 0.201